**Calculated bonds broken and formed (gas phase, 298.15 K, bond dissociation enthalpies in kcal/mol, ±0.6 kcal/mol)**

N#Cc1cccc(C=CCCN)c1 + CCl -> CCN + N#Cc1cccc(C=CCCl)c1
Broken: C-C in N#Cc1cccc(C=CCCN)c1 64.1, C-Cl in CCl 83.6
Formed: C-C in CCN 82.5, C-Cl in N#Cc1cccc(C=CCCl)c1 64.8
ΔH = 147.7 - 147.3 = 0.4 kcal/mol

N#Cc1cccc(C=CCCl)c1 + Br -> N#Cc1cccc(Br)c1 + C=CCCl
Broken: C-C in N#Cc1cccc(C=CCCl)c1 117.5, Br-H in Br 87.2
Formed: C-Br in N#Cc1cccc(Br)c1 81.5, C-H in C=CCCl 111.6
ΔH = 204.7 - 193.1 = 11.6 kcal/mol